Dissociation curves (computed, gas phase, molecules kept rigid in the shapes that they have in contact, zero with the same shapes far apart, machine-learned potential, ±0.4 kJ/mol):

C#CSC and CS, S···S

distance (Å): interaction energy (kJ/mol)
3.71: -10
3.91: -16
4.11: -17
4.31: -16
4.51: -14
4.81: -11
5.11: -9
5.61: -5
6.11: -3
7.11: -1
8.11: -1
10.11: 0

O=C1CCCC1 and CBr, C···Br

3.16: -11
3.36: -19
3.56: -21
3.76: -20
3.96: -18
4.26: -14
4.56: -11
5.06: -7
5.56: -5
6.56: -2
7.56: -1
9.56: -1

O=c1cc[nH]c(=O)[nH]1 and CC(C)(C)C, C···C

3.06: -6
3.26: -13
3.46: -14
3.66: -13
3.86: -12
4.16: -9
4.46: -7
4.96: -4
5.46: -2
6.46: -1
7.46: 0
9.46: 0

O and C1=CCC=C1, H···C

2.08: -8
2.28: -15
2.48: -16
2.68: -15
2.88: -13
3.18: -10
3.48: -8
3.98: -5
4.48: -3
5.48: -1
6.48: -1
8.48: 0

c1ccncc1 and OO, N···H

1.44: -11
1.64: -36
1.84: -41
2.04: -38
2.24: -33
2.54: -25
2.84: -18
3.34: -10
3.84: -6
4.84: -3
5.84: -1
7.84: -1

OCCCF and C1CO1, H···O

1.49: -6
1.69: -25
1.89: -29
2.09: -27
2.29: -23
2.59: -17
2.89: -12
3.39: -7
3.89: -4
4.89: -2
5.89: -1
7.89: 0